Bond strengths, calculated (gas phase, 298.15 K, some bonds left out, from a machine-learned potential, ±0.5 kcal/mol)

**O=CC1CN(C=O)CCO1**

bond: radicals formed | bond dissociation enthalpy (kcal/mol)
C-C: formyl radical, [CH]=O + O=CN1C[CH]OCC1 | 80.2
C-H: O=C[C]1CN(C=O)CCO1 + hydrogen atom, [H] | 84.0
C-H: O=[C]C1CN(C=O)CCO1 + hydrogen atom, [H] | 90.4
C-N: O=CC1C[N]CCO1 + formyl radical, [CH]=O | 93.7
C-H: O=CC1[CH]N(C=O)CCO1 + hydrogen atom, [H] | 94.4
C-H: O=CC1CN(C=O)[CH]CO1 + hydrogen atom, [H] | 94.7
C-H: O=[C]N1CCOC(C=O)C1 + hydrogen atom, [H] | 94.8
C-H: O=CC1CN(C=O)C[CH]O1 + hydrogen atom, [H] | 98.2

**O=CC1CN(CO)CCO1**

C-C: formyl radical, [CH]=O + OCN1C[CH]OCC1 | 80.5
C-N: O=CC1C[N]CCO1 + [CH2]O | 82.6
C-H: O=[C]C1CN(CO)CCO1 + hydrogen atom, [H] | 90.0
C-O: [CH2]N1CCOC(C=O)C1 + hydroxyl radical, [OH] | 91.0
C-H: O=CC1CN(CO)[CH]CO1 + hydrogen atom, [H] | 93.0
C-H: O=CC1[CH]N(CO)CCO1 + hydrogen atom, [H] | 93.2
C-H: O=CC1CN([CH]O)CCO1 + hydrogen atom, [H] | 94.1
C-H: O=CC1CN(CO)C[CH]O1 + hydrogen atom, [H] | 97.9
O-H: [O]CN1CCOC(C=O)C1 + hydrogen atom, [H] | 105.2

**O=CC1CN(F)CCO1**

F-N: O=CC1C[N]CCO1 + fluorine atom, [F] | 71.0
C-C: formyl radical, [CH]=O + FN1C[CH]OCC1 | 79.7
C-H: O=[C]C1CN(F)CCO1 + hydrogen atom, [H] | 90.9
C-H: O=CC1[CH]N(F)CCO1 + hydrogen atom, [H] | 97.3
C-H: O=CC1CN(F)[CH]CO1 + hydrogen atom, [H] | 97.5
C-H: O=CC1CN(F)C[CH]O1 + hydrogen atom, [H] | 97.9

**O=CC1CN(S)CCO1**

N-S: O=CC1C[N]CCO1 + sulfanyl radical, [SH] | 62.7
S-H: O=CC1CN([S])CCO1 + hydrogen atom, [H] | 71.5
C-C: formyl radical, [CH]=O + SN1C[CH]OCC1 | 80.2
C-H: O=[C]C1CN(S)CCO1 + hydrogen atom, [H] | 90.1
C-H: O=CC1[CH]N(S)CCO1 + hydrogen atom, [H] | 96.6
C-H: O=CC1CN(S)[CH]CO1 + hydrogen atom, [H] | 96.8
C-H: O=CC1CN(S)C[CH]O1 + hydrogen atom, [H] | 100.0

**O=CC1CN(c2ccccc2)CCO1**

C-C: formyl radical, [CH]=O + [CH]1CN(c2ccccc2)CCO1 | 80.6
C-H: O=C[C]1CN(c2ccccc2)CCO1 + hydrogen atom, [H] | 83.4
C-H: O=[C]C1CN(c2ccccc2)CCO1 + hydrogen atom, [H] | 89.6
C-H: O=CC1[CH]N(c2ccccc2)CCO1 + hydrogen atom, [H] | 91.4
C-H: O=CC1CN(c2ccccc2)[CH]CO1 + hydrogen atom, [H] | 91.4
C-N: O=CC1C[N]CCO1 + phenyl radical, [c]1ccccc1 | 95.7
C-H: O=CC1CN(c2ccccc2)C[CH]O1 + hydrogen atom, [H] | 97.7
C-H: O=CC1CN(c2[c]cccc2)CCO1 + hydrogen atom, [H] | 111.3
C-H: O=CC1CN(c2c[c]ccc2)CCO1 + hydrogen atom, [H] | 112.3
C-H: O=CC1CN(c2cc[c]cc2)CCO1 + hydrogen atom, [H] | 113.5

**O=CN1CCOC(C(=O)O)C1**

C-C: O=CN1C[CH]OCC1 + O=[C]O | 88.5
C-H: O=CN1CCO[C](C(=O)O)C1 + hydrogen atom, [H] | 88.8
C-N: formyl radical, [CH]=O + O=C(O)C1C[N]CCO1 | 94.0
C-H: O=[C]N1CCOC(C(=O)O)C1 + hydrogen atom, [H] | 95.0
C-H: O=CN1[CH]C(C(=O)O)OCC1 + hydrogen atom, [H] | 95.2
C-H: O=CN1[CH]COC(C(=O)O)C1 + hydrogen atom, [H] | 96.3
C-H: O=CN1C[CH]OC(C(=O)O)C1 + hydrogen atom, [H] | 99.8
C-O: O=[C]C1CN(C=O)CCO1 + hydroxyl radical, [OH] | 109.5
O-H: [O]C(=O)C1CN(C=O)CCO1 + hydrogen atom, [H] | 111.5

**O=CN1CCOC(C2CC2)C1**

C-N: formyl radical, [CH]=O + C1COC(C2CC2)C[N]1 | 93.8
C-H: O=[C]N1CCOC(C2CC2)C1 + hydrogen atom, [H] | 94.4
C-H: O=CN1[CH]C(C2CC2)OCC1 + hydrogen atom, [H] | 94.4
C-H: O=CN1[CH]COC(C2CC2)C1 + hydrogen atom, [H] | 94.5
C-H: O=CN1CCO[C](C2CC2)C1 + hydrogen atom, [H] | 94.8
C-H: O=CN1C[CH]OC(C2CC2)C1 + hydrogen atom, [H] | 97.5
C-C: O=CN1C[CH]OCC1 + [CH]1CC1 | 98.7
C-H: O=CN1CCOC([C]2CC2)C1 + hydrogen atom, [H] | 108.0
C-H: O=CN1CCOC(C2[CH]C2)C1 + hydrogen atom, [H] | 109.5

**O=CN1CCOC(Cc2ccccc2)C1**

C-C: O=CN1C[CH]OCC1 + benzyl radical, [CH2]c1ccccc1 | 78.3
C-H: O=CN1CCOC([CH]c2ccccc2)C1 + hydrogen atom, [H] | 91.3
C-H: O=CN1[CH]C(Cc2ccccc2)OCC1 + hydrogen atom, [H] | 94.4
C-N: formyl radical, [CH]=O + c1ccc(CC2C[N]CCO2)cc1 | 94.4
C-H: O=[C]N1CCOC(Cc2ccccc2)C1 + hydrogen atom, [H] | 94.6
C-H: O=CN1[CH]COC(Cc2ccccc2)C1 + hydrogen atom, [H] | 95.5
C-H: O=CN1CCO[C](Cc2ccccc2)C1 + hydrogen atom, [H] | 96.3
C-H: O=CN1C[CH]OC(Cc2ccccc2)C1 + hydrogen atom, [H] | 97.7
C-C: [CH2]C1CN(C=O)CCO1 + phenyl radical, [c]1ccccc1 | 104.5
C-H: O=CN1CCOC(Cc2[c]cccc2)C1 + hydrogen atom, [H] | 112.5
C-H: O=CN1CCOC(Cc2c[c]ccc2)C1 + hydrogen atom, [H] | 112.7
C-H: O=CN1CCOC(Cc2cc[c]cc2)C1 + hydrogen atom, [H] | 113.0